## Conformers of CN(Cc1ccc(F)cc1)C(=O)C[SiH3], calculated (isolated molecules, atoms numbered as in the SMILES, hydrogens last, ±0.4 kJ/mol)

conformer: shape, energy above the lowest (kJ/mol)
- 1: C1-N2-C3-C4 -74°; N2-C3-C4-C5 -72°; C1-N2-C11-O12 171°; N2-C11-C13-Si14 -179°, 0.00
- 2: C1-N2-C3-C4 -74°; N2-C3-C4-C5 -70°; C1-N2-C11-O12 171°; N2-C11-C13-Si14 -168°, 0.05
- 3: C1-N2-C3-C4 -75°; N2-C3-C4-C5 109°; C1-N2-C11-O12 171°; N2-C11-C13-Si14 89°, 0.32
- 4: C1-N2-C3-C4 -76°; N2-C3-C4-C5 110°; C1-N2-C11-O12 172°; N2-C11-C13-Si14 90°, 0.33
- 5: C1-N2-C3-C4 -76°; N2-C3-C4-C5 -61°; C1-N2-C11-O12 175°; N2-C11-C13-Si14 93°, 0.63